Relaxed molecules, calculated positions (Å). Atoms in the order of the SMILES, hydrogens last

atom x y z
C1 -3.08 -1.53 2.05
O2 -2.99 -0.29 1.38
C3 -1.80 0.04 0.83
C4 -1.76 1.27 0.16
C5 -0.59 1.70 -0.43
C6 0.57 0.91 -0.37
C7 1.79 1.41 -1.02
O8 1.87 2.54 -1.48
C9 3.01 0.49 -1.10
C10 2.76 -0.77 -1.89
O11 2.87 -1.89 -1.51
Br12 2.19 -0.40 -3.72
C13 0.52 -0.31 0.30
C14 -0.66 -0.75 0.90
H15 -4.10 -1.61 2.39
H16 -2.40 -1.57 2.90
H17 -2.85 -2.36 1.37
H18 -2.66 1.87 0.12
H19 -0.55 2.64 -0.95
H20 3.80 1.05 -1.60
H21 3.34 0.19 -0.11
H22 1.39 -0.94 0.36
H23 -0.67 -1.70 1.42

SMILES: COc1ccc(C(=O)CC(=O)Br)cc1


atom x y z
N1 -2.94 -0.93 -2.62
C2 -2.32 -1.50 -1.84
C3 -1.50 -2.18 -0.82
C4 -0.75 -1.17 0.06
C5 0.22 -0.30 -0.73
C6 1.41 -1.09 -1.22
O7 1.64 -2.24 -0.93
C8 0.74 0.92 0.03
C9 1.25 0.79 1.48
C10 0.69 2.20 1.74
C11 -0.23 2.01 0.51
H12 -0.80 -2.84 -1.33
H13 -2.16 -2.80 -0.22
H14 -0.20 -1.74 0.81
H15 -1.47 -0.54 0.58
H16 -0.28 0.08 -1.63
H17 2.11 -0.53 -1.86
H18 1.52 1.39 -0.58
H19 0.69 0.04 2.03
H20 2.32 0.61 1.63
H21 0.23 2.40 2.70
H22 1.45 2.97 1.54
H23 -1.19 1.59 0.81
H24 -0.41 2.86 -0.14

SMILES: N#CCC[C@H](C=O)C1CCC1